Reaction enthalpies from bond strengths (computed, gas phase, 298.15 K, bond dissociation enthalpies in kcal/mol, machine-learned potential, ±0.6 kcal/mol):

CC(=O)Nc1cc(O)ccn1 + CCl → C + CC(=O)Nc1nccc(O)c1Cl
Broken: H-C in CC(=O)Nc1cc(O)ccn1 114.5, C-Cl in CCl 83.6
Formed: H-C in C 104.7, C-Cl in CC(=O)Nc1nccc(O)c1Cl 94.5
ΔH = 198.1 - 199.2 = -1.1 kcal/mol